Calculated enthalpies of isomers (isolated molecules, 298.15 K)

C13H19NO (±3 kJ/mol)

isomer	relative enthalpy (kJ/mol)
Cc1ccc(CNC(=O)CC(C)C)cc1	0.0
Cc1ccc(C[C@@H](N=O)C(C)(C)C)cc1	252.9
CC(C)(C)[C@@H](O)/C=C/c1ccc(N)cc1	85.8

C6H14N2O2S2 (±0.9 kJ/mol)

isomer	relative enthalpy (kJ/mol)
CNS(=O)(=O)[C@@H]1C[C@@H](C)SCN1	15.7
CNS(=O)(=O)[C@@H]1C[C@H](C)SCN1	0.0

C8H15NO2 (±0.9 kJ/mol)

isomer	relative enthalpy (kJ/mol)
C=C[C@@H](CCO)O/C=C/CN	0.0
C=C[C@@H](CCO)O/C=C\CN	0.7

C6H9NO3 (±0.8 kJ/mol)

isomer	relative enthalpy (kJ/mol)
COC(=O)[C@@H]1N[C@@H]1[C@@H]1CO1	15.0
COC(=O)[C@@H]1N[C@@H]1[C@H]1CO1	6.2
COC(=O)[C@@H]1N[C@H]1[C@H]1CO1	6.4
COC(=O)[C@@H]1N[C@H]1[C@@H]1CO1	0.0

C10H16N2 (±0.9 kJ/mol)

isomer	relative enthalpy (kJ/mol)
C=C[C@H](CC#N)C[C@@H](C=C)CN	7.7
C=C[C@@H](CN)C[C@@H](C=C)CC#N	0.0

C9H15F2NO (±2 kJ/mol)

isomer	relative enthalpy (kJ/mol)
CCC(=O)[C@@H]1CNCC[C@@H]1C(F)F	90.4
FC(F)[C@@H]1C[C@@H]2OCCC[C@H]2CN1	99.3
C=C[C@@H](OC/C=C/N(C)C)C(F)F	291.6
CO/C(CC(F)F)=N/CC1CCC1	222.2
O=C(CC(F)F)NC1CCCCC1	10.4
FC(F)[C@@H]1N[C@@H]2CCCC[C@H]2CO1	94.9
O[C@@H]1C[C@H]2CCC[C@@H](C(F)F)[C@@H]2N1	63.7
CC(=O)N[C@H]1CC[C@H](C(F)F)CC1	0.0